Vibrations (computed, isolated molecules, harmonic)

C[C@@H]1C[C@@H](Cc2ccccc2)CO1, C12H16O

Frequencies (harmonic, cm-1): 36, 44, 46, 95, 145, 240, 252, 255, 344, 362, 392, 412, 461, 504, 580, 629, 659, 710, 718, 756, 825, 841, 860, 862, 892, 916, 933, 942, 988, 997, 1005, 1011, 1019, 1025, 1050, 1082, 1106, 1129, 1143, 1162, 1173, 1198, 1202, 1221, 1236, 1256, 1276, 1312, 1335, 1348, 1359, 1364, 1387, 1394, 1398, 1417, 1486, 1492, 1492, 1495, 1505, 1532, 1533, 1632, 1654, 3004, 3019, 3035, 3035, 3044, 3066, 3087, 3104, 3106, 3113, 3128, 3165, 3171, 3185, 3195, 3207
Zero-point energy: 159.8 kcal/mol
Entropy at 298.15 K (vibrations below 60 cm^-1 counted as 60): 451.5 J/(mol K)
Rotational constants (GHz): 2.377, 0.388, 0.360

C[C@@H]1C[C@H](Cc2ccccc2)CO1, C12H16O

Frequencies (harmonic, cm-1): 20, 39, 63, 90, 179, 239, 264, 293, 324, 354, 396, 413, 462, 503, 585, 629, 662, 709, 718, 756, 818, 838, 856, 862, 894, 913, 932, 943, 988, 1000, 1005, 1018, 1023, 1050, 1063, 1086, 1091, 1125, 1159, 1162, 1173, 1198, 1203, 1231, 1242, 1246, 1287, 1308, 1334, 1339, 1358, 1361, 1387, 1387, 1395, 1424, 1486, 1492, 1493, 1500, 1506, 1522, 1533, 1632, 1654, 2987, 2990, 3034, 3040, 3054, 3066, 3086, 3107, 3119, 3123, 3130, 3164, 3170, 3185, 3194, 3207
Zero-point energy: 159.9 kcal/mol
Entropy at 298.15 K (vibrations below 60 cm^-1 counted as 60): 449.2 J/(mol K)
Rotational constants (GHz): 2.173, 0.397, 0.372

C[C@@H](O)[C@@]12CCCC[C@H]1[C@@H](CC(=O)c1cccnc1)CCC2, C19H27NO2

Frequencies (harmonic, cm-1): 23, 30, 40, 64, 78, 130, 137, 160, 168, 174, 203, 226, 247, 262, 275, 286, 307, 319, 330, 375, 388, 391, 412, 413, 431, 446, 453, 486, 511, 532, 550, 577, 593, 622, 647, 692, 714, 720, 792, 812, 822, 834, 843, 858, 868, 902, 903, 917, 942, 959, 964, 988, 996, 1002, 1012, 1018, 1024, 1043, 1048, 1058, 1063, 1068, 1083, 1094, 1110, 1116, 1123, 1129, 1155, 1160, 1172, 1184, 1197, 1209, 1216, 1247, 1259, 1270, 1273, 1282, 1293, 1306, 1311, 1343, 1343, 1358, 1364, 1367, 1372, 1378, 1380, 1385, 1386, 1394, 1397, 1402, 1418, 1429, 1436, 1448, 1463, 1479, 1492, 1496, 1498, 1501, 1503, 1508, 1511, 1516, 1526, 1618, 1637, 1744, 2957, 3006, 3014, 3018, 3020, 3028, 3030, 3034, 3035, 3036, 3037, 3045, 3064, 3065, 3070, 3078, 3078, 3083, 3108, 3117, 3122, 3142, 3174, 3181, 3201, 3214, 3831
Zero-point energy: 271.9 kcal/mol
Entropy at 298.15 K (vibrations below 60 cm^-1 counted as 60): 600.9 J/(mol K)
Rotational constants (GHz): 0.538, 0.152, 0.146

C[C@@H](O)[C@@]12CCCC[C@H]1[C@H](CC(=O)c1cccnc1)CCC2, C19H27NO2

Frequencies (harmonic, cm-1): 16, 25, 44, 52, 82, 110, 125, 147, 168, 188, 207, 226, 249, 264, 278, 294, 304, 327, 364, 374, 386, 388, 399, 408, 428, 442, 452, 470, 499, 527, 535, 562, 591, 616, 637, 706, 715, 728, 771, 800, 822, 836, 847, 863, 869, 889, 909, 933, 945, 953, 968, 982, 992, 1013, 1016, 1017, 1038, 1046, 1053, 1058, 1066, 1074, 1088, 1099, 1111, 1114, 1125, 1137, 1154, 1162, 1164, 1178, 1196, 1214, 1223, 1241, 1264, 1272, 1276, 1284, 1290, 1303, 1321, 1332, 1345, 1352, 1358, 1365, 1371, 1372, 1380, 1385, 1389, 1392, 1401, 1405, 1407, 1414, 1438, 1449, 1480, 1484, 1487, 1492, 1498, 1501, 1503, 1505, 1516, 1516, 1520, 1617, 1635, 1737, 2945, 3002, 3008, 3016, 3023, 3029, 3035, 3038, 3042, 3049, 3050, 3064, 3067, 3070, 3072, 3081, 3087, 3098, 3104, 3110, 3120, 3139, 3174, 3181, 3201, 3214, 3828
Zero-point energy: 271.9 kcal/mol
Entropy at 298.15 K (vibrations below 60 cm^-1 counted as 60): 602.4 J/(mol K)
Rotational constants (GHz): 0.504, 0.167, 0.163

CO[C@@](O)(n1cnnn1)[C@@]1(CC(=O)n2ccnn2)CCCN1, C11H16N8O3

Frequencies (harmonic, cm-1): 32, 38, 46, 58, 77, 83, 97, 115, 138, 160, 179, 184, 211, 236, 244, 272, 297, 310, 334, 351, 376, 385, 428, 440, 509, 522, 562, 586, 625, 648, 662, 688, 705, 708, 728, 773, 807, 834, 874, 876, 896, 906, 917, 947, 949, 953, 972, 990, 995, 1018, 1039, 1051, 1062, 1068, 1101, 1107, 1121, 1132, 1153, 1158, 1179, 1182, 1188, 1195, 1215, 1229, 1232, 1234, 1246, 1268, 1296, 1300, 1321, 1336, 1339, 1354, 1369, 1385, 1405, 1430, 1461, 1479, 1482, 1488, 1493, 1499, 1499, 1510, 1519, 1534, 1539, 1783, 2976, 3043, 3063, 3066, 3072, 3096, 3122, 3129, 3131, 3153, 3166, 3283, 3308, 3321, 3545, 3718
Zero-point energy: 188.6 kcal/mol
Entropy at 298.15 K (vibrations below 60 cm^-1 counted as 60): 600.3 J/(mol K)
Rotational constants (GHz): 0.551, 0.229, 0.194

CS[C@@H]1CC[C@@]2(Br)C[C@@H]12, C7H11BrS

Frequencies (harmonic, cm-1): 59, 79, 159, 181, 198, 231, 274, 326, 372, 391, 419, 647, 667, 740, 748, 819, 845, 897, 920, 961, 974, 978, 995, 1005, 1042, 1060, 1064, 1108, 1160, 1197, 1215, 1246, 1291, 1295, 1337, 1343, 1360, 1383, 1476, 1483, 1490, 1493, 1511, 3041, 3049, 3062, 3065, 3110, 3120, 3126, 3141, 3146, 3198, 3237
Zero-point energy: 104.0 kcal/mol
Entropy at 298.15 K (vibrations below 60 cm^-1 counted as 60): 413.7 J/(mol K)
Rotational constants (GHz): 2.113, 0.503, 0.469